## Calculated conformers (isolated molecules, atoms numbered as in the SMILES, hydrogens last, ±0.1 kcal/mol)

### O=C(N[C@H]1CC[C@@H](Br)CS1)[C@]12CCCC[C@@H]1CCS2

conformer,shape,energy above the lowest (kcal/mol)
1,O1-C2-N3-C4 -3°; C2-N3-C4-C5 74°; O1-C2-C11-C12 62°; N3 on C4 axial; Br8 on C7 equatorial; C2 on C11 axial; S19 on C11 equatorial; C17 on C16 equatorial,0.00
2,O1-C2-N3-C4 7°; C2-N3-C4-C5 67°; O1-C2-C11-C12 115°; N3 on C4 axial; Br8 on C7 equatorial; C2 on C11 axial; S19 on C11 equatorial; C17 on C16 equatorial,0.87
3,O1-C2-N3-C4 -5°; C2-N3-C4-C5 155°; O1-C2-C11-C12 129°; N3 on C4 axial; Br8 on C7 equatorial; C2 on C11 axial; S19 on C11 equatorial; C17 on C16 equatorial,1.18

### O=C(O)[C@H]([SiH3])Cc1cccs1

conformer,shape,energy above the lowest (kcal/mol)
1,O1-C2-O3-H12 0°; O1-C2-C4-Si5 90°; C2-C4-C6-C7 -67°; C4-C6-C7-C8 93°,0.00
2,O1-C2-O3-H12 -1°; O1-C2-C4-Si5 94°; C2-C4-C6-C7 176°; C4-C6-C7-C8 -111°,0.17
3,O1-C2-O3-H12 0°; O1-C2-C4-Si5 125°; C2-C4-C6-C7 82°; C4-C6-C7-C8 106°,0.43
4,O1-C2-O3-H12 -2°; O1-C2-C4-Si5 -96°; C2-C4-C6-C7 -66°; C4-C6-C7-C8 -95°,1.54
5,O1-C2-O3-H12 2°; O1-C2-C4-Si5 -21°; C2-C4-C6-C7 73°; C4-C6-C7-C8 103°,1.77

### C#CCC#CC[SiH3]

conformer,shape,energy above the lowest (kcal/mol)
1,differs in other angles,0.00
2,differs in other angles,0.10

### O=C[C@H]1Cc2occc2O1

conformer,shape,energy above the lowest (kcal/mol)
1,O1-C2-C3-C4 49°,0.00
2,O1-C2-C3-C4 -114°,2.52

### C#CCC/C(O)=C\c1ccc([N+](=O)[O-])cc1

conformer,shape,energy above the lowest (kcal/mol)
1,C2-C3-C4-C5 180°; C3-C4-C5-O6 -72°; C4-C5-O6-H22 178°; C5-C7-C8-C9 -37°; C10-C11-N12-O13 -180°,0.00
2,C2-C3-C4-C5 -71°; C3-C4-C5-O6 55°; C4-C5-O6-H22 -9°; C5-C7-C8-C9 140°; C10-C11-N12-O13 -179°,0.20
3,C2-C3-C4-C5 65°; C3-C4-C5-O6 61°; C4-C5-O6-H22 -178°; C5-C7-C8-C9 -48°; C10-C11-N12-O13 0°,0.37

### NC(=O)c1ccc(Oc2ccccc2)o1

conformer,shape,energy above the lowest (kcal/mol)
1,H16-N1-C2-O3 1°; N1-C2-C4-C5 -179°; C6-C7-O8-C9 113°; C7-O8-C9-C10 -13°,0.00
2,H16-N1-C2-O3 178°; N1-C2-C4-C5 -180°; C6-C7-O8-C9 5°; C7-O8-C9-C10 -106°,0.43
3,H16-N1-C2-O3 158°; N1-C2-C4-C5 -13°; C6-C7-O8-C9 -119°; C7-O8-C9-C10 15°,3.55
4,H16-N1-C2-O3 159°; N1-C2-C4-C5 -9°; C6-C7-O8-C9 116°; C7-O8-C9-C10 -13°,3.76
5,H16-N1-C2-O3 157°; N1-C2-C4-C5 -9°; C6-C7-O8-C9 -4°; C7-O8-C9-C10 -78°,3.91